Isomers, computed (gas phase, 298.15 K)

**C13H16ClN3O4S2 (±4 kJ/mol)**

isomer	enthalpy above the lowest of these (kJ/mol)
CNC(=O)n1c(SCO)nc2c(SC)c(Cl)c(OCOC)cc21	110.7
O=C(O)C1(C(=O)O)CC[C@H](Nc2ccncn2)CS[C@@](S)(Cl)C1	0.0

**C9H14N4O3S (±1.1 kJ/mol)**

isomer	enthalpy above the lowest of these (kJ/mol)
O=S(=O)(N[C@H]1CC[C@@H]2NCC[C@H]21)c1ncno1	53.9
O=S(=O)(N[C@H]1CC[C@H]2NCC[C@@H]21)c1ncno1	49.6
O=S(=O)(N[C@H]1CC[C@@H]2NCC[C@@H]21)c1ncno1	3.6
O=S(=O)(N[C@H]1CC[C@H]2NCC[C@H]21)c1ncno1	0.0

**C12H13N (±1 kJ/mol)**

isomer	enthalpy above the lowest of these (kJ/mol)
C#CC/C=N\Cc1ccc(C)cc1	12.8
C#CC/C=N/Cc1ccc(C)cc1	0.0

**C7H11NO2S (±0.9 kJ/mol)**

isomer	enthalpy above the lowest of these (kJ/mol)
C=C[C@H](OC(C)=O)S/C=C/N	12.7
C=C[C@H](OC(C)=O)S/C=C\N	0.0

**C4H8OSi (±0.7 kJ/mol)**

isomer	enthalpy above the lowest of these (kJ/mol)
C=C(O)/C=C\[SiH3]	5.2
C=C(O)/C=C/[SiH3]	0.0

**C11H13NO (±2 kJ/mol)**

isomer	enthalpy above the lowest of these (kJ/mol)
COCC1=C[C@H]1c1ccc(N)cc1	233.1
COc1ccc(C2=C[C@H]2CN)cc1	226.9
OCC[C@@H]1[C@H]2[C@H](c3ccncc3)[C@@H]12	192.9
CC#C[C@@H]1C=C[C@H](NC(C)=O)C=C1	150.7
COc1ccc(C2=C[C@H](N)C2)cc1	124.7
NC[C@@H]1C=C[C@H](c2ccco2)C=C1	106.9
CC(=O)C[C@@H]1C=C[C@H](CC#N)C=C1	45.6
O[C@H]1CCC=C[C@@H]1c1ccncc1	0.0